# Electron affinities of radicals, calculated (gas phase, 298.15 K, machine-learned potential, ±1.8 kJ/mol)

radical,anion,electron affinity (kJ/mol)
[CH2]C(=O)CC1CCO1,[CH2-]C(=O)CC1CCO1,194
CC(=O)[CH]C1CCO1,CC(=O)[CH-]C1CCO1,200
[NH]CCC=CC=O,[NH-]CCC=CC=O,124
O=C([CH]Cl)NCCl,O=C([CH-]Cl)NCCl,212
O=C(CCl)[N]CCl,O=C(CCl)[N-]CCl,346